Computed bond strengths (gas phase, 298.15 K, ±1.8 kJ/mol):

**CSCC(C)Br**

{"bond": "C-H", "radicals_formed": "[CH2]C(Br)CSC + hydrogen atom ([H])", "bond_dissociation_enthalpy_kj_per_mol": 418.5}
{"bond": "C-H", "radicals_formed": "CSC[C](C)Br + hydrogen atom ([H])", "bond_dissociation_enthalpy_kj_per_mol": 402.5}
{"bond": "C-H", "radicals_formed": "[CH2]SCC(C)Br + hydrogen atom ([H])", "bond_dissociation_enthalpy_kj_per_mol": 391.6}
{"bond": "C-H", "radicals_formed": "CS[CH]C(C)Br + hydrogen atom ([H])", "bond_dissociation_enthalpy_kj_per_mol": 378.9}
{"bond": "C-C", "radicals_formed": "CSC[CH]Br + methyl radical ([CH3])", "bond_dissociation_enthalpy_kj_per_mol": 372.6}
{"bond": "C-C", "radicals_formed": "[CH2]SC + C[CH]Br", "bond_dissociation_enthalpy_kj_per_mol": 341.2}
{"bond": "C-S", "radicals_formed": "methyl radical ([CH3]) + CC(Br)C[S]", "bond_dissociation_enthalpy_kj_per_mol": 307.5}
{"bond": "C-S", "radicals_formed": "C[S] + [CH2]C(C)Br", "bond_dissociation_enthalpy_kj_per_mol": 297.1}
{"bond": "C-Br", "radicals_formed": "C[CH]CSC + bromine atom ([Br])", "bond_dissociation_enthalpy_kj_per_mol": 292.9}

**CSCC(C)C#N**

{"bond": "C-C", "radicals_formed": "C[CH]CSC + [C]#N", "bond_dissociation_enthalpy_kj_per_mol": 491.3}
{"bond": "C-H", "radicals_formed": "[CH2]C(C#N)CSC + hydrogen atom ([H])", "bond_dissociation_enthalpy_kj_per_mol": 431.2}
{"bond": "C-H", "radicals_formed": "CS[CH]C(C)C#N + hydrogen atom ([H])", "bond_dissociation_enthalpy_kj_per_mol": 391.8}
{"bond": "C-H", "radicals_formed": "[CH2]SCC(C)C#N + hydrogen atom ([H])", "bond_dissociation_enthalpy_kj_per_mol": 391.7}
{"bond": "C-H", "radicals_formed": "CSC[C](C)C#N + hydrogen atom ([H])", "bond_dissociation_enthalpy_kj_per_mol": 369.3}
{"bond": "C-C", "radicals_formed": "CSC[CH]C#N + methyl radical ([CH3])", "bond_dissociation_enthalpy_kj_per_mol": 338.1}
{"bond": "C-S", "radicals_formed": "C[S] + [CH2]C(C)C#N", "bond_dissociation_enthalpy_kj_per_mol": 308.5}
{"bond": "C-S", "radicals_formed": "methyl radical ([CH3]) + CC(C#N)C[S]", "bond_dissociation_enthalpy_kj_per_mol": 308.4}
{"bond": "C-C", "radicals_formed": "[CH2]SC + C[CH]C#N", "bond_dissociation_enthalpy_kj_per_mol": 305.6}

**CSCC(C)C(F)(F)F**

{"bond": "C-F", "radicals_formed": "CSCC(C)[C](F)F + fluorine atom ([F])", "bond_dissociation_enthalpy_kj_per_mol": 534.8}
{"bond": "C-H", "radicals_formed": "[CH2]C(CSC)C(F)(F)F + hydrogen atom ([H])", "bond_dissociation_enthalpy_kj_per_mol": 429.7}
{"bond": "C-C", "radicals_formed": "C[CH]CSC + F[C](F)F", "bond_dissociation_enthalpy_kj_per_mol": 410.9}
{"bond": "C-H", "radicals_formed": "CSC[C](C)C(F)(F)F + hydrogen atom ([H])", "bond_dissociation_enthalpy_kj_per_mol": 408.3}
{"bond": "C-H", "radicals_formed": "[CH2]SCC(C)C(F)(F)F + hydrogen atom ([H])", "bond_dissociation_enthalpy_kj_per_mol": 391.2}
{"bond": "C-H", "radicals_formed": "CS[CH]C(C)C(F)(F)F + hydrogen atom ([H])", "bond_dissociation_enthalpy_kj_per_mol": 388.7}
{"bond": "C-C", "radicals_formed": "CSC[CH]C(F)(F)F + methyl radical ([CH3])", "bond_dissociation_enthalpy_kj_per_mol": 379.1}
{"bond": "C-C", "radicals_formed": "[CH2]SC + C[CH]C(F)(F)F", "bond_dissociation_enthalpy_kj_per_mol": 343.6}
{"bond": "C-S", "radicals_formed": "methyl radical ([CH3]) + CC(C[S])C(F)(F)F", "bond_dissociation_enthalpy_kj_per_mol": 307.8}
{"bond": "C-S", "radicals_formed": "C[S] + [CH2]C(C)C(F)(F)F", "bond_dissociation_enthalpy_kj_per_mol": 306.2}